Conformers, calculated (isolated molecules, atoms numbered as in the SMILES, hydrogens last, ±0.1 kcal/mol)

O=C(O)[SiH2]OCc1ccc(F)cc1

conformer,shape,relative energy (kcal/mol)
1,O1-C2-O3-H14 0°; O1-C2-Si4-O5 12°; C2-Si4-O5-C6 -55°; Si4-O5-C6-C7 -45°; O5-C6-C7-C8 -75°,0.00
2,O1-C2-O3-H14 0°; O1-C2-Si4-O5 17°; C2-Si4-O5-C6 -55°; Si4-O5-C6-C7 -48°; O5-C6-C7-C8 -74°,0.00
3,O1-C2-O3-H14 -1°; O1-C2-Si4-O5 171°; C2-Si4-O5-C6 57°; Si4-O5-C6-C7 46°; O5-C6-C7-C8 -103°,0.88
4,O1-C2-O3-H14 0°; O1-C2-Si4-O5 -9°; C2-Si4-O5-C6 63°; Si4-O5-C6-C7 -143°; O5-C6-C7-C8 -99°,1.00
5,O1-C2-O3-H14 2°; O1-C2-Si4-O5 -94°; C2-Si4-O5-C6 50°; Si4-O5-C6-C7 -88°; O5-C6-C7-C8 123°,1.97

CN(C)[C@]1(C(F)(F)F)C[C@H](Cl)CCS1

conformer,shape,relative energy (kcal/mol)
1,C1-N2-C4-C5 74°; N2-C4-C5-F6 -63°; N2 on C4 equatorial; C5 on C4 axial; Cl11 on C10 equatorial,0.00
2,C1-N2-C4-C5 74°; N2-C4-C5-F6 -169°,1.53
3,C1-N2-C4-C5 -49°; N2-C4-C5-F6 78°,2.55
4,C1-N2-C4-C5 64°; N2-C4-C5-F6 63°,3.55
5,C1-N2-C4-C5 176°; N2-C4-C5-F6 166°,4.30